# Reaction energies (computed, gas phase, 298.15 K, ±0.03 eV)

reaction,type,ΔH (eV)
CC(O)(O)CNC[N+](=O)[O-] ⇌ CC(=O)CNC[N+](=O)[O-] + O,reverse of the hydration of the carbonyl group,0.353
O=C(CCl)CNC[N+](=O)[O-] + Cl ⇌ CC(=O)CNC[N+](=O)[O-] + ClCl,reverse of the chlorination of a saturated carbon,1.027